Bond dissociation enthalpy by substituent (computed, gas phase, 298.15 K, ±0.5 kcal/mol)

substituent	molecule	product	bond dissociation enthalpy (kcal/mol)
H	C=Cc1ccccn1	C=Cc1[c]cccn1 + [H]	112.7
methylsulfonyl	C=Cc1cccc(S(C)(=O)=O)n1	C=Cc1[c]ccc(S(C)(=O)=O)n1 + [H]	113.4
bromo	C=Cc1cccc(Br)n1	C=Cc1[c]ccc(Br)n1 + [H]	113.9
acetoxy	C=Cc1cccc(OC(C)=O)n1	C=Cc1[c]ccc(OC(C)=O)n1 + [H]	114.1
amino	C=Cc1cccc(N)n1	C=Cc1[c]ccc(N)n1 + [H]	114.3

substituent	molecule	product	bond dissociation enthalpy (kcal/mol)
formyl	COCCN(C)C(=O)CC=O	COCCN(C)C(=O)[CH]C=O + [H]	91.0
methyl	CCC(=O)N(C)CCOC	C[CH]C(=O)N(C)CCOC + [H]	94.1
acetoxy	COCCN(C)C(=O)COC(C)=O	COCCN(C)C(=O)[CH]OC(C)=O + [H]	95.3
propargyl	C#CCCC(=O)N(C)CCOC	C#CC[CH]C(=O)N(C)CCOC + [H]	96.2
trimethylsilyl	COCCN(C)C(=O)C[Si](C)(C)C	COCCN(C)C(=O)[CH][Si](C)(C)C + [H]	96.6

substituent	molecule	product	bond dissociation enthalpy (kcal/mol)
2-furyl	CO[SiH2]c1ccco1	C[O] + [SiH2]c1ccco1	113.4
propynyl	CC#C[SiH2]OC	CC#C[SiH2] + C[O]	113.5
propargyl	C#CC[SiH2]OC	C#CC[SiH2] + C[O]	115.5
bromo	CO[SiH2]Br	C[O] + [SiH2]Br	116.0
acetamido	CO[SiH2]NC(C)=O	C[O] + CC(=O)N[SiH2]	118.8